**Bond lengths and angles (calculated, isolated molecules, atoms numbered as in the SMILES, hydrogens last)**

**COCc1ccc(-c2ccc(C#N)cc2)s1**

bond: length (Å)
C1-O2: 1.413
O2-C3: 1.411
C3-C4: 1.498
C4:C5: 1.367
C5:C6: 1.419
C6:C7: 1.372
C7-C8: 1.464
C8:C9: 1.400
C9:C10: 1.384
C10:C11: 1.397
C11-C12: 1.433
C12#N13: 1.158
C11:C14: 1.396
C14:C15: 1.385
C7:S16: 1.726
S16:C4: 1.719
C15:C8: 1.399

angle: value (degrees)
C1-O2-C3: 112.5
O2-C3-C4: 113.5
C3-C4-C5: 128.0
C3-C4-S16: 121.0
C5-C4-S16: 111.0
C4-C5-C6: 113.1
C5-C6-C7: 112.8
C6-C7-C8: 128.1
C6-C7-S16: 110.7
C8-C7-S16: 121.3
C7-C8-C9: 120.1
C7-C8-C15: 121.2
C9-C8-C15: 118.6
C8-C9-C10: 120.9

**COCc1ccc(C(C)=O)s1**

bond: length (Å)
C1-O2: 1.413
O2-C3: 1.409
C3-C4: 1.503
C4:C5: 1.373
C5:C6: 1.413
C6:C7: 1.376
C7-C8: 1.470
C8-C9: 1.507
C8=O10: 1.216
C7:S11: 1.718
S11:C4: 1.711

angle: value (degrees)
C1-O2-C3: 112.3
O2-C3-C4: 112.6
C3-C4-C5: 126.9
C3-C4-S11: 121.3
C5-C4-S11: 111.7
C4-C5-C6: 112.4
C5-C6-C7: 112.7
C6-C7-C8: 129.3
C6-C7-S11: 111.2
C8-C7-S11: 119.5
C7-C8-C9: 117.2
C7-C8-O10: 120.8
C9-C8-O10: 122.0
C7-S11-C4: 92.0